**Calculated reaction thermochemistry (isolated molecules, 298.15 K, from a machine-learned potential, ±0.7 kcal/mol)**

reaction,heat of reaction (kcal/mol),Gibbs energy of reaction (kcal/mol),log10 K
C=Cc1ncccc1O + [H][H] → CCc1ncccc1O,-28.9,-20.4,14.9
C=Cc1ncccc1O + O[N+](=O)[O-] → C=Cc1nccc([N+](=O)[O-])c1O + O,-31.5,-29.6,21.7
C=Cc1ncccc1O + ClCl → C=Cc1ncc(Cl)cc1O + Cl,-28.4,-28.0,20.5
C=Cc1ncccc1O + O → CC(O)c1ncccc1O,-13.5,-1.7,1.2
C=Cc1ncccc1Oc1ccccc1 + Cl → CC(Cl)c1ncccc1Oc1ccccc1,-14.3,-3.4,2.5
C=Cc1ncccc1Oc1ccccc1 + C=CC=C → C1=CCC(c2ncccc2Oc2ccccc2)CC1,-38.8,-23.7,17.4
C=Cc1ncccc1Oc1ccccc1 + ClCl → C=Cc1nc(Cl)ccc1Oc1ccccc1 + Cl,-30.4,-29.8,21.9
C=Cc1ncccc1Oc1ccccc1 + C → C=C + Cc1ncccc1Oc1ccccc1,6.1,4.7,-3.4
C=Cc1ncccc1S(C)(=O)=O + Br → CC(Br)c1ncccc1S(C)(=O)=O,-16.9,-6.1,4.4
C=Cc1ncccc1S(C)(=O)=O + [H][H] → CCc1ncccc1S(C)(=O)=O,-29.2,-20.6,15.1
C=Cc1ncccc1S(C)(=O)=O + O[N+](=O)[O-] → C=Cc1nccc([N+](=O)[O-])c1S(C)(=O)=O + O,-18.6,-17.1,12.5
C=Cc1ncccc1S(C)(=O)=O + Cl → CS(=O)(=O)c1cccnc1CCCl,-14.5,-3.8,2.8
CC#Cc1cccnc1-c1ccc(C)cc1 + O[N+](=O)[O-] → CC#Cc1cccnc1-c1ccc(C)cc1[N+](=O)[O-] + O,-29.0,-26.9,19.7
CC#Cc1cccnc1-c1ccc(C)cc1 + ClCl → Cc1ccc(-c2ncccc2C#CCCl)cc1 + Cl,-24.4,-23.1,16.9
CC#Cc1cccnc1-c1ccc(C)cc1 + [H][H] → CC=Cc1cccnc1-c1ccc(C)cc1,-38.8,-29.0,21.3
CC#Cc1cccnc1-c1ccc(C)cc1 + ClCl → CC#Cc1cccnc1-c1ccc(CCl)cc1 + Cl,-27.5,-26.3,19.2
CC#Cc1cccnc1C#CC + ClCl → CC#Cc1ccc(Cl)nc1C#CC + Cl,-30.7,-30.1,22.1
CC#Cc1cccnc1C#CC + O[N+](=O)[O-] → CC#Cc1ccc([N+](=O)[O-])nc1C#CC + O,-28.7,-27.2,20.0
CC#Cc1cccnc1C#CC + C → C#CC + CC#Cc1cccnc1C,3.8,3.3,-2.4
CC#Cc1cccnc1C#CC + [H][H] → CC#Cc1ncccc1C=CC,-39.4,-29.8,21.8
CC#Cc1ncccc1CC + [H][H] → CC=Cc1ncccc1CC,-40.1,-30.2,22.2
CC#Cc1ncccc1CC + O[N+](=O)[O-] → CC#Cc1ncc([N+](=O)[O-])cc1CC + O,-29.0,-27.6,20.2
CC#Cc1ncccc1CC + ClCl → CC#Cc1nc(Cl)ccc1CC + Cl,-30.8,-30.3,22.2
CC#Cc1ncccc1CC + ClCl → CC#Cc1nccc(Cl)c1CC + Cl,-29.5,-28.9,21.2
CC(=O)Cc1ccccn1 + CN → CN=C(C)Cc1ccccn1 + O,-0.6,0.5,-0.3
CC(=O)Cc1ccccn1 + [H][H] → CC(O)Cc1ccccn1,-16.8,-7.0,5.2
CC(=O)Cc1ccccn1 + ClCl → O=C(CCl)Cc1ccccn1 + Cl,-25.2,-24.2,17.7
CC(=O)Cc1ccccn1 + NO → CC(Cc1ccccn1)=NO + O,-11.1,-9.6,7.1
CC(=O)Cc1cccnc1Cc1ccccc1 + ClCl → CC(=O)Cc1cccnc1C(Cl)c1ccccc1 + Cl,-27.9,-27.1,19.8
CC(=O)Cc1cccnc1Cc1ccccc1 + C#N → CC(O)(C#N)Cc1cccnc1Cc1ccccc1,-9.1,2.8,-2.1
CC(=O)Cc1cccnc1Cc1ccccc1 + CN → CN=C(C)Cc1cccnc1Cc1ccccc1 + O,-0.1,0.6,-0.4
CC(=O)Cc1cccnc1Cc1ccccc1 + O[N+](=O)[O-] → CC(=O)Cc1c([N+](=O)[O-])ccnc1Cc1ccccc1 + O,-27.2,-25.2,18.5
CC(=O)Cc1cccnc1Cl + ClCl → CC(=O)C(Cl)c1cccnc1Cl + Cl,-25.7,-25.0,18.3
CC(=O)Cc1cccnc1Cl + CN → CN=C(C)Cc1cccnc1Cl + O,-0.6,0.3,-0.2
CC(=O)Cc1cccnc1Cl + ClCl → CC(=O)Cc1ccc(Cl)nc1Cl + Cl,-29.8,-29.3,21.5
CC(=O)Cc1cccnc1Cl + [H][H] → CC(O)Cc1cccnc1Cl,-14.9,-6.0,4.4
CC(=O)Cc1ncccc1O + NO → CC(Cc1ncccc1O)=NO + O,-11.0,-9.0,6.6
CC(=O)Cc1ncccc1O + CN → CN=C(C)Cc1ncccc1O + O,-2.6,-1.7,1.2
CC(=O)Cc1ncccc1O + ClCl → CC(=O)Cc1nccc(Cl)c1O + Cl,-27.6,-27.0,19.8
CC(=O)Cc1ncccc1O + C → CC(C)=O + Cc1ncccc1O,6.3,3.0,-2.2
CC(=O)Nc1cccnc1 + O → CC(=O)O + Nc1cccnc1,1.6,0.4,-0.3
CC(=O)Nc1cccnc1 + ClCl → CC(=O)Nc1ccc(Cl)nc1 + Cl,-30.3,-29.8,21.9
CC(=O)Nc1cccnc1 + ClCl → CC(=O)Nc1cncc(Cl)c1 + Cl,-28.4,-27.9,20.5
CC(=O)Nc1cccnc1 + O[N+](=O)[O-] → CC(=O)Nc1ccc([N+](=O)[O-])nc1 + O,-29.1,-27.8,20.4
CC(=O)Nc1cccnc1-c1ccc(Cl)cc1 + ClCl → CC(=O)Nc1ccc(Cl)nc1-c1ccc(Cl)cc1 + Cl,-30.5,-29.8,21.9
CC(=O)Nc1cccnc1-c1ccc(Cl)cc1 + O[N+](=O)[O-] → CC(=O)Nc1cccnc1-c1ccc(Cl)cc1[N+](=O)[O-] + O,-25.3,-23.6,17.3
CC(=O)Nc1cccnc1-c1ccc(Cl)cc1 + ClCl → CC(=O)Nc1cccnc1-c1ccc(Cl)cc1Cl + Cl,-28.0,-27.2,19.9
CC(=O)Nc1cccnc1-c1ccc(Cl)cc1 + C → CC + O=CNc1cccnc1-c1ccc(Cl)cc1,9.0,8.9,-6.5